# Heats of reaction, computed (isolated molecules, 298.15 K, from a machine-learned potential, ±3 kJ/mol)

reaction,heat of reaction (kJ/mol)
c1ccc(-c2cc(C3CCC3)no2)cc1 + [H][H] → CCCCc1cc(-c2ccccc2)on1,-142.9
c1ccc(-c2cc(C3CCC3)no2)cc1 + ClCl → ClC1CC(c2cc(-c3ccccc3)on2)C1 + Cl,-133.7
c1ccc(-c2ccno2)cc1 + ClCl → Clc1cccc(-c2ccno2)c1 + Cl,-121.1
c1ccc(-c2ccno2)cc1 + ClCl → Clc1cc(-c2ccccc2)on1 + Cl,-110.6
c1ccc(-c2ccon2)cc1 + O[N+](=O)[O-] → O=[N+]([O-])c1ccc(-c2ccon2)cc1 + O,-125.5
c1ccc(-c2ccon2)cc1 + O[N+](=O)[O-] → O=[N+]([O-])c1cc(-c2ccccc2)no1 + O,-88.2